Electron affinities of radicals (computed, gas phase, 298.15 K, from a machine-learned potential, ±0.6 kcal/mol)

{"radical": "COC(=O)[CH]Oc1cccc(F)c1", "anion": "COC(=O)[CH-]Oc1cccc(F)c1", "electron_affinity_kcal_per_mol": 43.5}
{"radical": "COC(=O)[CH]Oc1cccc(N(C)C)c1", "anion": "COC(=O)[CH-]Oc1cccc(N(C)C)c1", "electron_affinity_kcal_per_mol": 37.4}
{"radical": "COC(=O)[CH]Oc1cccc(N)c1", "anion": "COC(=O)[CH-]Oc1cccc(N)c1", "electron_affinity_kcal_per_mol": 39.2}
{"radical": "COC(=O)COc1cccc([NH])c1", "anion": "COC(=O)COc1cccc([NH-])c1", "electron_affinity_kcal_per_mol": 40.6}
{"radical": "COC(=O)[CH]Oc1cccc(O)c1", "anion": "COC(=O)[CH-]Oc1cccc(O)c1", "electron_affinity_kcal_per_mol": 40.4}
{"radical": "COC(=O)COc1cccc([O])c1", "anion": "COC(=O)COc1cccc([O-])c1", "electron_affinity_kcal_per_mol": 54.6}
{"radical": "COC(=O)[CH]Oc1cccc(OC(C)=O)c1", "anion": "COC(=O)[CH-]Oc1cccc(OC(C)=O)c1", "electron_affinity_kcal_per_mol": 42.6}
{"radical": "[CH2]C(=O)Oc1cccc(OCC(=O)OC)c1", "anion": "[CH2-]C(=O)Oc1cccc(OCC(=O)OC)c1", "electron_affinity_kcal_per_mol": 53.5}
{"radical": "COC(=O)[CH]Oc1cccc(S(C)(=O)=O)c1", "anion": "COC(=O)[CH-]Oc1cccc(S(C)(=O)=O)c1", "electron_affinity_kcal_per_mol": 52.0}
{"radical": "[CH2]S(=O)(=O)c1cccc(OCC(=O)OC)c1", "anion": "[CH2-]S(=O)(=O)c1cccc(OCC(=O)OC)c1", "electron_affinity_kcal_per_mol": 55.5}
{"radical": "COC(=O)[CH]Oc1cccc(S)c1", "anion": "COC(=O)[CH-]Oc1cccc(S)c1", "electron_affinity_kcal_per_mol": 43.4}
{"radical": "COC(=O)COc1cccc([S])c1", "anion": "COC(=O)COc1cccc([S-])c1", "electron_affinity_kcal_per_mol": 57.3}
{"radical": "COC(=O)[CH]Oc1cccc(SC)c1", "anion": "COC(=O)[CH-]Oc1cccc(SC)c1", "electron_affinity_kcal_per_mol": 41.9}